Bond dissociation enthalpies of CC(=O)COC(=O)C(O)C1CC1, calculated (isolated molecules, 298.15 K, some bonds left out, ±2 kJ/mol)

bond: radicals formed; bond dissociation enthalpy (kJ/mol)
C-C: [CH3] + O=[C]COC(=O)C(O)C1CC1; 359.7
C-C: C[C]=O + [CH2]OC(=O)C(O)C1CC1; 343.3
C-O: CC(=O)C[O] + O=[C]C(O)C1CC1; 422.5
C-C: CC(=O)CO[C]=O + O[CH]C1CC1; 380.1
C-O: CC(=O)COC(=O)[CH]C1CC1 + [OH]; 362.9
C-C: CC(=O)COC(=O)[CH]O + [CH]1CC1; 357.0
C-H: [CH2]C(=O)COC(=O)C(O)C1CC1 + [H]; 404.7
C-H: CC(=O)[CH]OC(=O)C(O)C1CC1 + [H]; 383.6
C-H: CC(=O)COC(=O)[C](O)C1CC1 + [H]; 337.2
O-H: CC(=O)COC(=O)C([O])C1CC1 + [H]; 463.1
C-H: CC(=O)COC(=O)C(O)[C]1CC1 + [H]; 454.2
C-H: CC(=O)COC(=O)C(O)C1[CH]C1 + [H]; 457.6